Computed conformers (gas phase, atoms numbered as in the SMILES, hydrogens last, machine-learned potential, ±0.1 kcal/mol):

**O=C(N[C@]1(B(O)O)CC[C@@H]2CCC[C@H]21)[C@@H]1CCC[C@@H]2CC[C@H]21**

conformer: shape, relative energy (kcal/mol)
1: O1-C2-N3-C4 -9°; C2-N3-C4-B5 59°; N3-C4-B5-O6 -155°; C4-B5-O6-H24 -177°; C4-B5-O7-H25 -11°; C2 on C15 equatorial; C20 on C19 equatorial; C21 on C22 equatorial, 0.00
2: O1-C2-N3-C4 4°; C2-N3-C4-B5 39°; N3-C4-B5-O6 -136°; C4-B5-O6-H24 17°; C4-B5-O7-H25 -179°; C2 on C15 equatorial; C20 on C19 equatorial; C21 on C22 equatorial, 1.55
3: O1-C2-N3-C4 1°; C2-N3-C4-B5 174°; N3-C4-B5-O6 -172°; C4-B5-O6-H24 -178°; C4-B5-O7-H25 180°; C2 on C15 equatorial; C20 on C19 equatorial; C21 on C22 equatorial; hydrogen bond N3-H···O7 2.16 Å, 4.72

**NS(=O)(=O)[C@]1(/C=N/O)S[C@H](Cl)Sc2c(Cl)c(C(=O)O)cc(O)c21**

1: H24-N1-S2-O3 -42°; N1-S2-C5-C6 62°; S2-C5-C6-N7 -28°; C6-N7-O8-H27 -177°; C14-C16-C17-O18 34°; hydrogen bond N1-H···N7 2.22 Å; hydrogen bond O22-H···O4 1.82 Å, 0.00
2: H24-N1-S2-O3 -175°; N1-S2-C5-C6 -179°; S2-C5-C6-N7 155°; C6-N7-O8-H27 176°; C14-C16-C17-O18 -140°; hydrogen bond O22-H···O4 1.72 Å, 1.25
3: H24-N1-S2-O3 157°; N1-S2-C5-C6 64°; S2-C5-C6-N7 -23°; C6-N7-O8-H27 -177°; C14-C16-C17-O18 -138°; hydrogen bond O22-H···O4 1.82 Å, 2.65
4: H24-N1-S2-O3 5°; N1-S2-C5-C6 -175°; S2-C5-C6-N7 -14°; C6-N7-O8-H27 180°; C14-C16-C17-O18 33°; hydrogen bond O22-H···O3 1.83 Å, 3.56
5: H24-N1-S2-O3 -9°; N1-S2-C5-C6 71°; S2-C5-C6-N7 150°; C6-N7-O8-H27 176°; C14-C16-C17-O18 -31°; hydrogen bond O22-H···O3 1.74 Å, 3.73

**NS(=O)(=O)[C@]1(/C=N/O)S[C@@H](Cl)Sc2c(Cl)c(C(=O)O)cc(O)c21**

1: H24-N1-S2-O3 -45°; N1-S2-C5-C6 61°; S2-C5-C6-N7 -31°; C6-N7-O8-H27 -177°; C14-C16-C17-O18 33°; hydrogen bond N1-H···N7 2.20 Å; hydrogen bond O22-H···O4 1.73 Å, 0.00
2: H24-N1-S2-O3 -46°; N1-S2-C5-C6 59°; S2-C5-C6-N7 -29°; C6-N7-O8-H27 -178°; C14-C16-C17-O18 147°; hydrogen bond N1-H···N7 2.20 Å, 5.96
3: H24-N1-S2-O3 -14°; N1-S2-C5-C6 -51°; S2-C5-C6-N7 -15°; C6-N7-O8-H27 176°; C14-C16-C17-O18 -33°, 6.64
4: H24-N1-S2-O3 108°; N1-S2-C5-C6 -51°; S2-C5-C6-N7 -14°; C6-N7-O8-H27 176°; C14-C16-C17-O18 -137°, 6.84
5: H24-N1-S2-O3 -41°; N1-S2-C5-C6 62°; S2-C5-C6-N7 -27°; C6-N7-O8-H27 -176°; C14-C16-C17-O18 158°; hydrogen bond N1-H···N7 2.21 Å; hydrogen bond O22-H···O4 1.83 Å, 6.86

**Fc1ccc(/C=C/Cc2ccccc2)cc1**

1: C4-C5-C6-C7 -171°; C6-C7-C8-C9 -1°; C7-C8-C9-C10 -83°, 0.00
2: C4-C5-C6-C7 -13°; C6-C7-C8-C9 -119°; C7-C8-C9-C10 59°, 0.04
3: C4-C5-C6-C7 -179°; C6-C7-C8-C9 -120°; C7-C8-C9-C10 53°, 0.06
4: C4-C5-C6-C7 -168°; C6-C7-C8-C9 -118°; C7-C8-C9-C10 56°, 0.09

**O=C[C@H](CS)c1ccc([N+](=O)[O-])cc1**

1: O1-C2-C3-C4 5°; C2-C3-C4-S5 172°; C3-C4-S5-H19 64°; C2-C3-C6-C7 57°; C8-C9-N10-O11 1°, 0.00
2: O1-C2-C3-C4 -9°; C2-C3-C4-S5 -67°; C3-C4-S5-H19 75°; C2-C3-C6-C7 -139°; C8-C9-N10-O11 180°, 0.63
3: O1-C2-C3-C4 21°; C2-C3-C4-S5 68°; C3-C4-S5-H19 77°; C2-C3-C6-C7 -124°; C8-C9-N10-O11 -180°, 1.03
4: O1-C2-C3-C4 3°; C2-C3-C4-S5 176°; C3-C4-S5-H19 -168°; C2-C3-C6-C7 -124°; C8-C9-N10-O11 -178°, 1.20
5: O1-C2-C3-C4 115°; C2-C3-C4-S5 168°; C3-C4-S5-H19 63°; C2-C3-C6-C7 -123°; C8-C9-N10-O11 1°, 1.40

**C/C(=C/C1CCC1)C1CCC1**

1: C2-C3-C4-C5 -127°; C1-C2-C8-C9 -43°, 0.00
2: C2-C3-C4-C5 -71°; C1-C2-C8-C9 -71°, 0.50
3: C2-C3-C4-C5 128°; C1-C2-C8-C9 51°, 1.06
4: C2-C3-C4-C5 -134°; C1-C2-C8-C9 -58°, 1.29
5: C2-C3-C4-C5 89°; C1-C2-C8-C9 -35°, 1.55